## Electron affinities of radicals (computed, isolated molecules, 298.15 K, machine-learned potential, ±0.02 eV)

radical,anion,electron affinity (eV)
COCOC(=O)[CH]S,COCOC(=O)[CH-]S,1.930
COCOC(=O)C[S],COCOC(=O)C[S-],2.561
COCOC(=O)[CH]SC,COCOC(=O)[CH-]SC,1.975
COOCC(=O)OC[S],COOCC(=O)OC[S-],2.604
[CH2]S(=O)COC(=O)CN,[CH2-]S(=O)COC(=O)CN,2.245
CS(=O)[CH]OC(=O)CN,CS(=O)[CH-]OC(=O)CN,2.021
CS(=O)COC(=O)[CH]N,CS(=O)COC(=O)[CH-]N,1.651
CS(=O)COC(=O)C[NH],CS(=O)COC(=O)C[NH-],1.805
CS[CH]C(=O)OCCO,CS[CH-]C(=O)OCCO,2.137
CSCC(=O)OCC[O],CSCC(=O)OCC[O-],2.452
CS[CH]C(=O)OCS,CS[CH-]C(=O)OCS,2.034
CSCC(=O)OC[S],CSCC(=O)OC[S-],2.579